Acidities (calculated, isolated molecules, 298.15 K, ±0.02 eV)

**CSCNC(=O)OCC(=O)O**

| ion formed | atom | deprotonation enthalpy (eV) |
| --- | --- | --- |
| CSCNC(=O)OCC(=O)[O-] | O | 14.415 |
| CSC[N-]C(=O)OCC(=O)O | N | 15.033 |
| CSCNC(=O)O[CH-]C(=O)O | C | 15.659 |

**CSCNC(=O)OCC(C)=O**

| ion formed | atom | deprotonation enthalpy (eV) |
| --- | --- | --- |
| CSC[N-]C(=O)OCC(C)=O | N | 15.040 |
| [CH2-]C(=O)COC(=O)NCSC | C | 15.444 |
| CSCNC(=O)O[CH-]C(C)=O | C | 15.483 |

**CSCNC(=O)OCC(C)C**

| ion formed | atom | deprotonation enthalpy (eV) |
| --- | --- | --- |
| CSC[N-]C(=O)OCC(C)C | N | 15.312 |

**CSCNC(=O)OCC(F)(F)F**

| ion formed | atom | deprotonation enthalpy (eV) |
| --- | --- | --- |
| CSC[N-]C(=O)OCC(F)(F)F | N | 15.000 |

**CSCNC(=O)OCC=O**

| ion formed | atom | deprotonation enthalpy (eV) |
| --- | --- | --- |
| CSC[N-]C(=O)OCC=O | N | 15.007 |
| CSCNC(=O)O[CH-]C=O | C | 15.346 |

**CSCNC(=O)OCCN**

| ion formed | atom | deprotonation enthalpy (eV) |
| --- | --- | --- |
| CSC[N-]C(=O)OCCN | N | 15.248 |
| CSCNC(=O)OCC[NH-] | N | 16.864 |